Bond dissociation enthalpy by substituent (calculated, gas phase, 298.15 K, machine-learned potential, ±0.6 kcal/mol)

substituent	molecule	product	bond dissociation enthalpy (kcal/mol)
methoxycarbonyl	COC(=O)N1CCC(C(F)(F)F)C1	COC(=O)N1[CH]CC(C(F)(F)F)C1 + [H]	92.4
hydroxymethyl	OCN1CCC(C(F)(F)F)C1	OCN1[CH]CC(C(F)(F)F)C1 + [H]	90.8
dimethylamino	CN(C)N1CCC(C(F)(F)F)C1	CN(C)N1[CH]CC(C(F)(F)F)C1 + [H]	91.6
methoxy	CON1CCC(C(F)(F)F)C1	CON1[CH]CC(C(F)(F)F)C1 + [H]	95.2
vinyl	C=CN1CCC(C(F)(F)F)C1	C=CN1[CH]CC(C(F)(F)F)C1 + [H]	89.5
methyl	CN1CCC(C(F)(F)F)C1	CN1[CH]CC(C(F)(F)F)C1 + [H]	91.7
formyl	O=CN1CCC(C(F)(F)F)C1	O=CN1[CH]CC(C(F)(F)F)C1 + [H]	91.6
hydroxy	ON1CCC(C(F)(F)F)C1	ON1[CH]CC(C(F)(F)F)C1 + [H]	95.1
methylthio	CSN1CCC(C(F)(F)F)C1	CSN1[CH]CC(C(F)(F)F)C1 + [H]	91.8
acetoxy	CC(=O)ON1CCC(C(F)(F)F)C1	CC(=O)ON1[CH]CC(C(F)(F)F)C1 + [H]	94.3
phenyl	FC(F)(F)C1CCN(c2ccccc2)C1	FC(F)(F)C1C[CH]N(c2ccccc2)C1 + [H]	89.7
cyclopropyl	FC(F)(F)C1CCN(C2CC2)C1	FC(F)(F)C1C[CH]N(C2CC2)C1 + [H]	92.6

substituent	molecule	product	bond dissociation enthalpy (kcal/mol)
benzyl	Clc1cccnc1Cc1ccccc1	Clc1cc[c]nc1Cc1ccccc1 + [H]	107.9
tert-butyl	CC(C)(C)c1ncccc1Cl	CC(C)(C)c1n[c]ccc1Cl + [H]	107.1
acetoxy	CC(=O)Oc1ncccc1Cl	CC(=O)Oc1n[c]ccc1Cl + [H]	109.1
amino	Nc1ncccc1Cl	Nc1n[c]ccc1Cl + [H]	108.1
aminomethyl	NCc1ncccc1Cl	NCc1n[c]ccc1Cl + [H]	108.0
ethynyl	C#Cc1ncccc1Cl	C#Cc1n[c]ccc1Cl + [H]	108.0
ethyl	CCc1ncccc1Cl	CCc1n[c]ccc1Cl + [H]	107.7
bromo	Clc1cccnc1Br	Clc1cc[c]nc1Br + [H]	109.0
fluoro	Fc1ncccc1Cl	Fc1n[c]ccc1Cl + [H]	109.6
methoxy	COc1ncccc1Cl	COc1n[c]ccc1Cl + [H]	108.7
isopropyl	CC(C)c1ncccc1Cl	CC(C)c1n[c]ccc1Cl + [H]	107.5
hydroxy	Oc1ncccc1Cl	Oc1n[c]ccc1Cl + [H]	109.3

substituent	molecule	product	bond dissociation enthalpy (kcal/mol)
isopropyl	CC(C)N1CCC(O)CC1	CC(C)N1[CH]CC(O)CC1 + [H]	90.9
formyl	O=CN1CCC(O)CC1	O=CN1[CH]CC(O)CC1 + [H]	93.6
H	OC1CCNCC1	OC1C[CH]NCC1 + [H]	91.4
vinyl	C=CN1CCC(O)CC1	C=CN1[CH]CC(O)CC1 + [H]	91.0
hydroxymethyl	OCN1CCC(O)CC1	OCN1[CH]CC(O)CC1 + [H]	92.3
hydroxy	OC1CCN(O)CC1	OC1C[CH]N(O)CC1 + [H]	95.2
ethynyl	C#CN1CCC(O)CC1	C#CN1[CH]CC(O)CC1 + [H]	93.5
phenyl	OC1CCN(c2ccccc2)CC1	OC1C[CH]N(c2ccccc2)CC1 + [H]	90.4
methyl	CN1CCC(O)CC1	CN1[CH]CC(O)CC1 + [H]	91.9
mercapto	OC1CCN(S)CC1	OC1C[CH]N(S)CC1 + [H]	93.6
trifluoromethyl	OC1CCN(C(F)(F)F)CC1	OC1C[CH]N(C(F)(F)F)CC1 + [H]	95.0
aminomethyl	NCN1CCC(O)CC1	NCN1[CH]CC(O)CC1 + [H]	91.4